Calculated bond dissociation enthalpies of COCNC(=O)C(N)S (isolated molecules, 298.15 K, ±0.02 eV):

| bond | radicals formed | bond dissociation enthalpy (eV) |
| --- | --- | --- |
| N-H | COC[N]C(=O)C(N)S + [H] | 4.813 |
| N-H | COCNC(=O)C([NH])S + [H] | 4.364 |
| C-N | COC[NH] + NC(S)[C]=O | 4.340 |
| C-N | [CH2]OC + [NH]C(=O)C(N)S | 4.296 |
| C-H | [CH2]OCNC(=O)C(N)S + [H] | 4.199 |
| C-H | CO[CH]NC(=O)C(N)S + [H] | 4.088 |
| S-H | COCNC(=O)C(N)[S] + [H] | 3.860 |
| C-O | [CH3] + NC(S)C(=O)NC[O] | 3.674 |
| C-O | C[O] + [CH2]NC(=O)C(N)S | 3.564 |
| C-H | COCNC(=O)[C](N)S + [H] | 3.448 |
| C-C | COCN[C]=O + N[CH]S | 3.426 |
| C-N | COCNC(=O)[CH]S + [NH2] | 3.198 |
| C-S | COCNC(=O)[CH]N + [SH] | 2.816 |